Bond dissociation enthalpy by substituent, computed (gas phase, 298.15 K, ±2 kJ/mol):

substituent: molecule, product, bond dissociation enthalpy (kJ/mol)
nitro: COC(=O)CC(N)C[N+](=O)[O-], COC(=O)C[CH]C[N+](=O)[O-] + [NH2], 366
cyclopropyl: COC(=O)CC(N)CC1CC1, COC(=O)C[CH]CC1CC1 + [NH2], 366
amino: COC(=O)CC(N)CN, COC(=O)C[CH]CN + [NH2], 371
methoxy: COCC(N)CC(=O)OC, COC[CH]CC(=O)OC + [NH2], 372
formyl: COC(=O)CC(N)CC=O, COC(=O)C[CH]CC=O + [NH2], 367
phenyl: COC(=O)CC(N)Cc1ccccc1, COC(=O)C[CH]Cc1ccccc1 + [NH2], 370
benzyl: COC(=O)CC(N)CCc1ccccc1, COC(=O)C[CH]CCc1ccccc1 + [NH2], 368
methoxycarbonyl: COC(=O)CC(N)CC(=O)OC, COC(=O)C[CH]CC(=O)OC + [NH2], 368
methylsulfonyl: COC(=O)CC(N)CS(C)(=O)=O, COC(=O)C[CH]CS(C)(=O)=O + [NH2], 354
aminomethyl: COC(=O)CC(N)CCN, COC(=O)C[CH]CCN + [NH2], 367
hydroxymethyl: COC(=O)CC(N)CCO, COC(=O)C[CH]CCO + [NH2], 366
carbamoyl: COC(=O)CC(N)CC(N)=O, COC(=O)C[CH]CC(N)=O + [NH2], 368

carboxy: CC(=O)c1ncccc1C(=O)O, CC(=O)c1ncc[c]c1C(=O)O + [H], 478
acetyl: CC(=O)c1cccnc1C(C)=O, CC(=O)c1[c]ccnc1C(C)=O + [H], 471
hydroxy: CC(=O)c1ncccc1O, CC(=O)c1ncc[c]c1O + [H], 479
methoxycarbonyl: COC(=O)c1cccnc1C(C)=O, COC(=O)c1[c]ccnc1C(C)=O + [H], 475
bromo: CC(=O)c1ncccc1Br, CC(=O)c1ncc[c]c1Br + [H], 474
mercapto: CC(=O)c1ncccc1S, CC(=O)c1ncc[c]c1S + [H], 472
methylsulfonyl: CC(=O)c1ncccc1S(C)(=O)=O, CC(=O)c1ncc[c]c1S(C)(=O)=O + [H], 479
benzyl: CC(=O)c1ncccc1Cc1ccccc1, CC(=O)c1ncc[c]c1Cc1ccccc1 + [H], 470
fluoro: CC(=O)c1ncccc1F, CC(=O)c1ncc[c]c1F + [H], 481
cyano: CC(=O)c1ncccc1C#N, CC(=O)c1ncc[c]c1C#N + [H], 478
ethynyl: C#Cc1cccnc1C(C)=O, C#Cc1[c]ccnc1C(C)=O + [H], 475
acetoxy: CC(=O)Oc1cccnc1C(C)=O, CC(=O)Oc1[c]ccnc1C(C)=O + [H], 479